Calculated positions (Å), a relaxed molecule. Atoms in no particular order

atom  x (Å)   y (Å)   z (Å)
H1    0.875   2.242   -1.068
H2    1.276   -0.009  -0.299
H3    0.087   -2.188  0.350
Cl4   0.649   -2.028  -4.256
C5    0.075   -2.005  -1.651
C6    -0.642  0.844   -0.647
H7    -0.086  -3.068  -1.773
H8    -1.701  0.614   -0.692
C9    -1.130  -0.105  2.026
C10   1.016   0.944   1.983
H11   -1.616  0.869   1.886
H12   2.035   0.865   1.608
H13   0.617   1.932   1.711
H14   -1.064  -0.302  3.095
H15   -0.844  2.760   -1.502
H16   1.042   0.874   3.069
H17   -1.747  -0.874  1.568
C18   0.236   -0.195  0.003
N19   -0.180  -1.534  -0.370
N20   0.215   -0.150  1.464
C21   0.450   -1.278  -2.707
C22   -0.182  2.011   -1.093
H23   0.618   -0.215  -2.706

Bonds of each atom but hydrogen, with their lengths:
Cl4: C21 1.732
C5: H7 1.082, N19 1.388, C21 1.336
C6: H8 1.085, C18 1.508, C22 1.331
C9: H11 1.097, H14 1.089, H17 1.087, N20 1.458
C10: H12 1.089, H13 1.100, H16 1.089, N20 1.452
C18: H2 1.099, C6 1.508, N19 1.451, N20 1.462
N19: H3 1.009, C5 1.388, C18 1.451
N20: C9 1.458, C10 1.452, C18 1.462
C21: Cl4 1.732, C5 1.336, H23 1.076
C22: H1 1.082, C6 1.331, H15 1.080

Double bonds: C5=C21, C6=C22

SMILES: C=C[C@H](N/C=C/Cl)N(C)C

Atoms in the order of the SMILES: C22, C6, C18, N19, C5, C21, Cl4, N20, C9, C10